Relaxed molecules: calculated positions (nm); atoms in the order of the SMILES, hydrogens last

CN(C)[C@H]1CC[C@H](CO)CC1:

atom	x (nm)	y (nm)	z (nm)
C1	0.3129	-0.0313	0.0931
N2	0.2056	0.0670	0.0965
C3	0.2023	0.1269	0.2290
C4	0.0761	0.0078	0.0606
C5	-0.0341	0.1136	0.0625
C6	-0.1690	0.0581	0.0182
C7	-0.1618	-0.0044	-0.1203
C8	-0.2967	-0.0601	-0.1605
O9	-0.2878	-0.1091	-0.2938
C10	-0.0539	-0.1118	-0.1215
C11	0.0814	-0.0572	-0.0775
H12	0.4045	0.0154	0.1288
H13	0.3309	-0.0660	-0.0082
H14	0.2917	-0.1186	0.1570
H15	0.3023	0.1609	0.2551
H16	0.1365	0.2133	0.2314
H17	0.1692	0.0556	0.3064
H18	0.0500	-0.0706	0.1346
H19	-0.0036	0.1949	-0.0041
H20	-0.0450	0.1560	0.1622
H21	-0.2022	-0.0180	0.0897
H22	-0.2436	0.1379	0.0203
H23	-0.1349	0.0732	-0.1929
H24	-0.3245	-0.1407	-0.0916
H25	-0.3726	0.0184	-0.1535
H26	-0.3736	-0.1429	-0.3194
H27	-0.0844	-0.1922	-0.0538
H28	-0.0459	-0.1555	-0.2209
H29	0.1536	-0.1387	-0.0787
H30	0.1166	0.0181	-0.1488

Bonds of each atom but hydrogen, with their lengths:
C1: N2 0.1456, H12 0.1088, H13 0.1086, H14 0.1102
N2: C1 0.1456, C3 0.1454, C4 0.1468
C3: N2 0.1454, H15 0.1088, H16 0.1086, H17 0.1103
C4: N2 0.1468, C5 0.1528, C11 0.1527, H18 0.1109
C5: C4 0.1528, C6 0.1524, H19 0.1094, H20 0.1089
C6: C5 0.1524, C7 0.1521, H21 0.1096, H22 0.1093
C7: C6 0.1521, C8 0.1514, C10 0.1522, H23 0.1096
C8: C7 0.1514, O9 0.1423, H24 0.1096, H25 0.1094
O9: C8 0.1423, H26 0.0957
C10: C7 0.1522, C11 0.1524, H27 0.1094, H28 0.1089
C11: C4 0.1527, C10 0.1524, H29 0.1089, H30 0.1095

Angles: C1–N2–C3 108°, C1–N2–C4 112°, C3–N2–C4 112°, N2–C4–C5 111°, N2–C4–C11 111°, C5–C4–C11 109°, C4–C5–C6 112°, C5–C6–C7 112°, C6–C7–C8 111°, C6–C7–C10 109°, C8–C7–C10 112°, C7–C8–O9 109°, C7–C10–C11 112°, C4–C11–C10 113°

C=CC[C@@H](c1ccccc1)c1ccc(F)cc1:

atom	x (nm)	y (nm)	z (nm)
C1	0.4004	0.0319	-0.0754
C2	0.2880	-0.0309	-0.0412
C3	0.1568	-0.0106	-0.1102
C4	0.0505	0.0501	-0.0172
C5	-0.0770	0.0892	-0.0894
C6	-0.1136	0.0365	-0.2130
C7	-0.2333	0.0739	-0.2738
C8	-0.3178	0.1650	-0.2119
C9	-0.2821	0.2186	-0.0885
C10	-0.1631	0.1807	-0.0281
C11	0.0210	-0.0428	0.0990
C12	-0.0549	-0.1585	0.0804
C13	-0.0785	-0.2466	0.1851
C14	-0.0250	-0.2172	0.3094
F15	-0.0476	-0.3019	0.4113
C16	0.0500	-0.1036	0.3322
C17	0.0725	-0.0167	0.2257
H18	0.4026	0.1021	-0.1579
H19	0.4930	0.0144	-0.0225
H20	0.2893	-0.1006	0.0419
H21	0.1707	0.0549	-0.1964
H22	0.1205	-0.1068	-0.1474
H23	0.0931	0.1416	0.0248
H24	-0.0490	-0.0339	-0.2635
H25	-0.2599	0.0319	-0.3698
H26	-0.4103	0.1945	-0.2594
H27	-0.3469	0.2900	-0.0395
H28	-0.1361	0.2222	0.0682
H29	-0.0975	-0.1795	-0.0170
H30	-0.1372	-0.3362	0.1718
H31	0.0896	-0.0841	0.4308
H32	0.1316	0.0725	0.2417

Bonds of each atom but hydrogen, with their lengths:
C1: C2 0.1332, H18 0.1083, H19 0.1081
C2: C1 0.1332, C3 0.1496, H20 0.1085
C3: C2 0.1496, C4 0.1537, H21 0.1092, H22 0.1093
C4: C3 0.1537, C5 0.1517, C11 0.1517, H23 0.1093
C5: C4 0.1517, C6 0.1393, C10 0.1398
C6: C5 0.1393, C7 0.1394, H24 0.1081
C7: C6 0.1394, C8 0.1388, H25 0.1081
C8: C7 0.1388, C9 0.1392, H26 0.1081
C9: C8 0.1392, C10 0.1387, H27 0.1082
C10: C5 0.1398, C9 0.1387, H28 0.1083
C11: C4 0.1517, C12 0.1396, C17 0.1392
C12: C11 0.1396, C13 0.1389, H29 0.1084
C13: C12 0.1389, C14 0.1385, H30 0.1079
C14: C13 0.1385, F15 0.1344, C16 0.1380
F15: C14 0.1344
C16: C14 0.1380, C17 0.1393, H31 0.1080
C17: C11 0.1392, C16 0.1393, H32 0.1082

Angles: C1–C2–C3 124°, C2–C3–C4 112°, C3–C4–C5 113°, C3–C4–C11 111°, C5–C4–C11 111°, C4–C5–C6 123°, C4–C5–C10 119°, C6–C5–C10 118°, C5–C6–C7 121°, C6–C7–C8 120°, C7–C8–C9 119°, C8–C9–C10 120°, C5–C10–C9 121°, C4–C11–C12 121°, C4–C11–C17 121°, C12–C11–C17 119°, C11–C12–C13 121°, C12–C13–C14 118°, C13–C14–F15 119°, C13–C14–C16 122°, F15–C14–C16 119°, C14–C16–C17 118°, C11–C17–C16 121°

CO/C(CC(C)=O)=N/Cc1ccc(N)cc1:

atom	x (nm)	y (nm)	z (nm)
C1	0.3827	0.0151	0.0437
O2	0.2963	0.0726	0.1415
C3	0.1804	0.1231	0.0937
C4	0.0949	0.1749	0.2064
C5	-0.0258	0.0869	0.2364
C6	-0.0035	-0.0618	0.2364
O7	-0.1335	0.1367	0.2597
N8	0.1549	0.1205	-0.0302
C9	0.0255	0.1683	-0.0774
C10	-0.0629	0.0518	-0.1143
C11	-0.0177	-0.0460	-0.2031
C12	-0.0972	-0.1544	-0.2365
C13	-0.2251	-0.1683	-0.1820
N14	-0.3026	-0.2811	-0.2105
C15	-0.2707	-0.0711	-0.0931
C16	-0.1902	0.0374	-0.0600
H17	0.4686	-0.0213	0.0990
H18	0.4126	0.0897	-0.0295
H19	0.3324	-0.0663	-0.0082
H20	0.1565	0.1776	0.2963
H21	0.0588	0.2754	0.1861
H22	0.0089	-0.0951	0.1332
H23	-0.0896	-0.1116	0.2800
H24	0.0876	-0.0871	0.2904
H25	-0.0269	0.2311	-0.0048
H26	0.0444	0.2296	-0.1657
H27	0.0814	-0.0371	-0.2455
H28	-0.0602	-0.2296	-0.3052
H29	-0.4016	-0.2669	-0.1986
H30	-0.2826	-0.3231	-0.2998
H31	-0.3690	-0.0808	-0.0487
H32	-0.2270	0.1109	0.0104

Bonds of each atom but hydrogen, with their lengths:
C1: O2 0.1426, H17 0.1085, H18 0.1087, H19 0.1089
O2: C1 0.1426, C3 0.1352
C3: O2 0.1352, C4 0.1506, N8 0.1265
C4: C3 0.1506, C5 0.1524, H20 0.1090, H21 0.1087
C5: C4 0.1524, C6 0.1504, O7 0.1209
C6: C5 0.1504, H22 0.1091, H23 0.1086, H24 0.1089
O7: C5 0.1209
N8: C3 0.1265, C9 0.1458
C9: N8 0.1458, C10 0.1508, H25 0.1094, H26 0.1091
C10: C9 0.1508, C11 0.1396, C16 0.1391
C11: C10 0.1396, C12 0.1385, H27 0.1082
C12: C11 0.1385, C13 0.1397, H28 0.1084
C13: C12 0.1397, N14 0.1398, C15 0.1394
N14: C13 0.1398, H29 0.1007, H30 0.1007
C15: C13 0.1394, C16 0.1391, H31 0.1083
C16: C10 0.1391, C15 0.1391, H32 0.1082

Angles: C1–O2–C3 115°, O2–C3–C4 111°, O2–C3–N8 121°, C4–C3–N8 129°, C3–C4–C5 113°, C4–C5–C6 117°, C4–C5–O7 120°, C6–C5–O7 123°, C3–N8–C9 119°, N8–C9–C10 110°, C9–C10–C11 120°, C9–C10–C16 121°, C11–C10–C16 118°, C10–C11–C12 121°, C11–C12–C13 121°, C12–C13–N14 121°, C12–C13–C15 119°, N14–C13–C15 121°, C13–C15–C16 120°, C10–C16–C15 121°

C=C(C)/C=N\OC(=O)CCN:

atom	x (nm)	y (nm)	z (nm)
C1	-0.1113	-0.0484	-0.4095
C2	-0.0704	-0.0305	-0.2829
C3	0.0250	0.0796	-0.2469
C4	-0.1260	-0.1245	-0.1846
N5	-0.1086	-0.1409	-0.0587
O6	-0.0144	-0.0490	-0.0070
C7	-0.0011	-0.0593	0.1288
O8	-0.0636	-0.1336	0.1984
C9	0.1048	0.0378	0.1743
C10	0.1184	0.0394	0.3253
N11	-0.0035	0.0921	0.3859
H12	-0.1803	-0.1274	-0.4357
H13	-0.0763	0.0158	-0.4890
H14	0.1169	0.0398	-0.2043
H15	-0.0183	0.1462	-0.1725
H16	0.0492	0.1370	-0.3360
H17	-0.1972	-0.1963	-0.2236
H18	0.1987	0.0093	0.1264
H19	0.0783	0.1370	0.1375
H20	0.2009	0.1057	0.3515
H21	0.1444	-0.0612	0.3598
H22	0.0109	0.1091	0.4844
H23	-0.0765	0.0225	0.3785

Bonds of each atom but hydrogen, with their lengths:
C1: C2 0.1342, H12 0.1081, H13 0.1080
C2: C1 0.1342, C3 0.1501, C4 0.1469
C3: C2 0.1501, H14 0.1088, H15 0.1088, H16 0.1087
C4: C2 0.1469, N5 0.1282, H17 0.1084
N5: C4 0.1282, O6 0.1414
O6: N5 0.1414, C7 0.1368
C7: O6 0.1368, O8 0.1195, C9 0.1507
O8: C7 0.1195
C9: C7 0.1507, C10 0.1516, H18 0.1092, H19 0.1091
C10: C9 0.1516, N11 0.1460, H20 0.1090, H21 0.1095
N11: C10 0.1460, H22 0.1010, H23 0.1011

Angles: C1–C2–C3 121°, C1–C2–C4 115°, C3–C2–C4 123°, C2–C4–N5 133°, C4–N5–O6 112°, N5–O6–C7 112°, O6–C7–O8 125°, O6–C7–C9 109°, O8–C7–C9 126°, C7–C9–C10 112°, C9–C10–N11 110°